Computed conformers of CCN(C(C)=O)c1nnsc1Br (gas phase, atoms numbered as in the SMILES, hydrogens last, ±0.1 kcal/mol):

conformer	shape	ΔE (kcal/mol)
1	C1-C2-N3-C4 84°; C2-N3-C4-C5 -177°; C2-N3-C7-N8 101°	0.00
2	C1-C2-N3-C4 -93°; C2-N3-C4-C5 -175°; C2-N3-C7-N8 73°	0.09
3	C1-C2-N3-C4 -73°; C2-N3-C4-C5 -179°; C2-N3-C7-N8 109°	1.34
4	C1-C2-N3-C4 102°; C2-N3-C4-C5 -3°; C2-N3-C7-N8 -57°	1.59
5	C1-C2-N3-C4 -81°; C2-N3-C4-C5 -13°; C2-N3-C7-N8 -47°	1.93